Electron affinities of radicals, computed (isolated molecules, 298.15 K, ±2 kJ/mol)

{"radical": "[CH2]C(=O)Nc1ncccc1OC", "anion": "[CH2-]C(=O)Nc1ncccc1OC", "electron_affinity_kj_per_mol": 174.5}
{"radical": "COc1cccnc1[N]C(C)=O", "anion": "COc1cccnc1[N-]C(C)=O", "electron_affinity_kj_per_mol": 262.2}